## Calculated tautomers (isolated molecules, 298.15 K, ±3 kJ/mol)

tautomer A: tautomer B, ΔH (A to B) (kJ/mol), ΔG (A to B) (kJ/mol)
COCC1=C(O)OCC1C: COCC1C(=O)OCC1C, -97, -96
CC(=O)Oc1ccc2c(c1)NC(=C(C)C)C=C2: CC(=O)Oc1ccc2ccc(C(C)C)nc2c1, -63, -59
C=C(O)Oc1ccc2ccc(C(C)C)nc2c1: CC(=O)Oc1ccc2ccc(C(C)C)nc2c1, -103, -105
C=C(O)Oc1ccc2c(c1)NC(=C(C)C)C=C2: CC(=O)Oc1ccc2ccc(C(C)C)nc2c1, -164, -162
N=C(O)c1cnc(F)cn1: NC(=O)c1cnc(F)cn1, -52, -54